## Electron affinities of radicals, computed (gas phase, 298.15 K, from a machine-learned potential, ±2 kJ/mol)

radical	anion	electron affinity (kJ/mol)
[CH2]C(=O)NCCCCN(C)C	[CH2-]C(=O)NCCCCN(C)C	147.1
CC(=O)[N]CCCCN(C)C	CC(=O)[N-]CCCCN(C)C	264.8